**Geometry and vibrations (computed, gas phase, Å, at the energy minimum)**

CC(=O)CN(C=O)C[S@@](C)=O, C6H11NO3S:

22
CC(=O)CN(C=O)C[S@@](C)=O
C -0.7912 1.5288 -1.0648
H -0.8916 -1.6114 -0.4216
H 0.8412 -0.0442 -3.4943
O -1.1576 1.5695 -2.2205
C -1.0491 -0.1159 1.9033
H -0.7481 2.4184 -0.4202
H -0.1846 0.6959 3.6929
O -2.1370 -0.4495 1.4957
C 0.0169 0.4350 0.9663
C -0.6396 -0.2315 3.3452
O 2.0279 -1.4782 -0.4695
H 0.2222 1.4687 1.2530
C -0.4799 -0.8599 -1.0927
H 0.1122 -1.0157 3.4404
H -1.1188 -0.7496 -1.9676
H -1.5024 -0.4783 3.9552
S 1.1210 -1.5295 -1.6487
H 1.6477 0.7397 -2.1013
C 1.5825 -0.1618 -2.7066
H 0.9442 -0.1250 1.0996
H 2.5559 -0.4100 -3.1209
N -0.3719 0.4046 -0.4229

Frequencies (harmonic, cm-1): 38, 50, 58, 91, 103, 127, 181, 213, 236, 284, 304, 328, 341, 366, 401, 460, 522, 582, 672, 704, 730, 829, 852, 900, 915, 956, 986, 997, 1025, 1075, 1095, 1187, 1210, 1243, 1309, 1316, 1339, 1391, 1406, 1424, 1443, 1446, 1459, 1470, 1474, 1478, 1487, 1750, 1788, 2997, 3044, 3051, 3051, 3075, 3098, 3117, 3144, 3158, 3165, 3167
Zero-point energy: 455.2 kJ/mol
Entropy at 298.15 K (vibrations below 60 cm^-1 counted as 60): 475.4 J/(mol K)
Rotational constants (GHz): 1.332, 0.684, 0.522

CC(=O)CN(C=O)C[N+](=O)[O-], C5H8N2O4:

19
CC(=O)CN(C=O)C[N+](=O)[O-]
H -2.6017 1.6701 -1.4009
C 0.1123 -2.1582 -0.6039
O 0.6553 -1.0375 2.5864
C -0.5815 1.2188 -0.9043
H 1.8661 0.4494 0.2336
C 1.5857 -0.5747 0.4585
H -1.6733 -0.5156 -0.2795
H -2.0288 2.4789 0.0481
N 0.3241 -0.9192 -0.0588
H 1.0157 -2.7840 -0.5826
O -0.9383 -2.5304 -1.0676
O 0.4384 1.3826 -1.5333
N 1.6474 -0.6723 1.9841
H -0.9100 0.3652 1.0363
H -1.4778 3.0410 -1.5518
C -0.7681 0.0185 0.0098
C -1.7414 2.1725 -0.9576
O 2.7153 -0.3551 2.4759
H 2.3606 -1.2499 0.1075

Frequencies (harmonic, cm-1): 29, 40, 43, 63, 99, 115, 198, 284, 288, 325, 387, 408, 460, 468, 575, 629, 679, 742, 832, 878, 894, 934, 994, 1023, 1031, 1082, 1208, 1221, 1259, 1334, 1359, 1382, 1404, 1409, 1440, 1458, 1461, 1475, 1487, 1488, 1629, 1772, 1788, 3001, 3045, 3050, 3109, 3112, 3119, 3170, 3178
Zero-point energy: 376.0 kJ/mol
Entropy at 298.15 K (vibrations below 60 cm^-1 counted as 60): 454.8 J/(mol K)
Rotational constants (GHz): 1.405, 0.772, 0.605

CC(=O)CN(C=O)C[SiH3], C5H11NO2Si:

20
CC(=O)CN(C=O)C[SiH3]
H 1.4004 -0.1495 -0.9259
N -0.4119 -1.0117 -0.4012
H 1.7272 0.0947 1.9838
H 0.2579 3.5113 -0.6743
C 0.2666 2.6045 -1.2698
Si 0.7015 -0.9298 2.2458
H 1.3161 -1.9925 3.0735
H -0.5303 -2.5913 0.9239
O -0.3427 1.4808 0.7473
H 1.2051 2.5159 -1.8172
H 1.0576 -2.3471 0.2443
H -0.4587 -0.3720 2.9539
H -2.2637 -1.8519 -0.1291
C 0.3313 0.0495 -1.0278
C -1.7390 -1.0473 -0.6625
H 0.0891 0.0876 -2.0892
C 0.0413 1.4066 -0.3968
H -0.5391 2.6389 -2.0046
C 0.1902 -1.8174 0.6495
O -2.2989 -0.2796 -1.4237

Frequencies (harmonic, cm-1): 36, 56, 72, 93, 143, 198, 262, 289, 303, 330, 377, 423, 459, 495, 536, 622, 711, 745, 818, 852, 874, 932, 942, 956, 978, 1006, 1023, 1075, 1198, 1209, 1218, 1294, 1332, 1380, 1401, 1415, 1447, 1460, 1470, 1474, 1485, 1735, 1787, 2230, 2268, 2293, 3002, 3016, 3043, 3051, 3078, 3111, 3114, 3168
Zero-point energy: 408.4 kJ/mol
Entropy at 298.15 K (vibrations below 60 cm^-1 counted as 60): 436.5 J/(mol K)
Rotational constants (GHz): 1.698, 1.121, 0.801